Bond lengths and angles of CC(=O)Oc1cnc(C(C)(C)C)nc1 (computed, isolated molecules, atoms numbered as in the SMILES, hydrogens last)

bond: length (Å)
C1-C2: 1.496
C2=O3: 1.196
C2-O4: 1.370
O4-C5: 1.384
C5:C6: 1.378
C6:N7: 1.335
N7:C8: 1.334
C8-C9: 1.518
C9-C10: 1.531
C9-C11: 1.524
C9-C12: 1.532
C8:N13: 1.343
N13:C14: 1.326
C14:C5: 1.388

angle: value (degrees)
C1-C2-O3: 126.7
C1-C2-O4: 109.9
O3-C2-O4: 123.3
C2-O4-C5: 117.2
O4-C5-C6: 119.1
O4-C5-C14: 123.1
C6-C5-C14: 117.7
C5-C6-N7: 121.6
C6-N7-C8: 117.0
N7-C8-C9: 118.8
N7-C8-N13: 125.1
C9-C8-N13: 116.1
C8-C9-C10: 108.7
C8-C9-C11: 111.3